## Calculated enthalpies of isomers of C11H19ClFN5O3 (isolated molecules, 298.15 K, ±0.013 eV)

isomer                                                   relative enthalpy (eV)
CCO[C@@H]1CCC[C@](O)(Cl)[C@@](CO)(Nc2nn[nH]n2)[C@H]1F    0.096
CCO[C@@H]1CCC[C@@](O)(Cl)[C@@](CO)(Nc2nn[nH]n2)[C@@H]1F  0.029
CCO[C@@H]1CCC[C@](O)(Cl)[C@@](CO)(Nc2nn[nH]n2)[C@@H]1F   0.000
CCO[C@@H]1CCC[C@@](O)(Cl)[C@](CO)(Nc2nn[nH]n2)[C@H]1F    0.062